Calculated positions (Å), relaxed positions (Å), forces (eV/Å, ±0.009) and work on the way back, half of force times distance (eV), a distorted molecule. Atoms in the order of the SMILES, hydrogens last

## CCCN(C=O)CCl

atom x y z x0 y0 z0 Fx Fy Fz work
C1 2.01 -0.82 0.30 1.99 -0.74 0.27 -0.34 2.71 -5.22 0.19
C2 1.29 0.69 -0.23 1.43 0.59 -0.22 5.98 -5.43 -1.62 0.68
C3 0.18 1.10 0.45 0.09 0.92 0.42 -3.52 -7.86 2.69 0.83
N4 -0.86 0.01 0.04 -0.96 -0.03 0.05 -2.81 -3.93 3.15 0.23
C5 -1.37 -1.08 0.95 -1.42 -0.94 0.97 2.60 5.62 1.64 0.34
O6 -0.98 -1.07 2.12 -0.95 -1.10 2.08 -0.52 -1.33 -1.75 0.05
C7 -1.71 0.15 -1.05 -1.65 0.14 -1.16 3.05 0.07 -5.05 0.37
Cl8 -2.74 1.57 -1.14 -2.82 1.52 -1.12 -0.76 0.98 0.42 0.01
H9 2.05 -0.72 1.29 2.12 -0.73 1.35 0.23 -0.03 4.26 0.14
H10 3.04 -0.98 -0.14 2.96 -0.94 -0.20 -1.43 0.44 0.47 0.05
H11 1.33 -1.56 -0.04 1.32 -1.56 0.02 -0.29 -0.73 0.01 0.00
H12 2.05 1.33 -0.02 2.12 1.40 0.02 2.82 2.43 0.55 0.19
H13 1.29 0.61 -1.29 1.33 0.58 -1.31 -0.72 0.14 -0.69 -0.01
H14 -0.26 1.83 0.04 -0.26 1.91 0.12 -2.96 6.59 -1.84 0.19
H15 0.20 0.88 1.49 0.16 0.89 1.50 0.16 1.04 0.92 0.01
H16 -2.25 -1.54 0.55 -2.27 -1.52 0.59 -0.29 -0.95 -0.39 -0.01
H17 -2.38 -0.70 -1.40 -2.23 -0.74 -1.40 1.27 0.67 1.14 0.08
H18 -0.88 0.34 -1.94 -0.96 0.37 -1.97 -2.49 -0.42 1.30 0.07

Sum of the work: 3.42 eV. Energy above the relaxed shape: 3.70 eV